Computed conformers (gas phase, atoms numbered as in the SMILES, hydrogens last, ±0.4 kJ/mol)

CO[C@H]1[C@H]2CCCS[C@@H]2CO[C@@H]1Sc1cscn1

conformer	shape	ΔE (kJ/mol)
1	C1-O2-C3-C4 167°; O11-C12-S13-C14 69°; C12-S13-C14-C15 -131°; O2 on C3 axial; C5 on C4 equatorial; S8 on C9 equatorial; S13 on C12 axial; C3 on C4 equatorial; C10 on C9 equatorial	0.0
2	C1-O2-C3-C4 167°; O11-C12-S13-C14 73°; C12-S13-C14-C15 -134°; O2 on C3 axial; C5 on C4 equatorial; S8 on C9 equatorial; S13 on C12 axial; C3 on C4 equatorial; C10 on C9 equatorial	0.0
3	C1-O2-C3-C4 160°; O11-C12-S13-C14 69°; C12-S13-C14-C15 -18°; O2 on C3 axial; C5 on C4 equatorial; S8 on C9 equatorial; S13 on C12 axial; C3 on C4 equatorial; C10 on C9 equatorial	0.3
4	C1-O2-C3-C4 170°; O11-C12-S13-C14 70°; C12-S13-C14-C15 -19°; O2 on C3 axial; C5 on C4 equatorial; S8 on C9 equatorial; S13 on C12 axial; C3 on C4 equatorial; C10 on C9 equatorial	0.5
5	C1-O2-C3-C4 156°; O11-C12-S13-C14 -95°; C12-S13-C14-C15 -98°; O2 on C3 axial; C5 on C4 equatorial; S8 on C9 equatorial; S13 on C12 axial; C3 on C4 equatorial; C10 on C9 equatorial	12.8

CP(C)CC(=O)OC(=O)CS(C)(=O)=O

conformer	shape	ΔE (kJ/mol)
1	C1-P2-C4-C5 56°; P2-C4-C5-O6 -81°; C4-C5-O7-C8 69°; C5-O7-C8-O9 10°; O7-C8-C10-S11 103°	0.0
2	C1-P2-C4-C5 43°; P2-C4-C5-O6 -89°; C4-C5-O7-C8 166°; C5-O7-C8-O9 -53°; O7-C8-C10-S11 -79°	1.0
3	C1-P2-C4-C5 -85°; P2-C4-C5-O6 -95°; C4-C5-O7-C8 -167°; C5-O7-C8-O9 -134°; O7-C8-C10-S11 99°	9.0
4	C1-P2-C4-C5 -74°; P2-C4-C5-O6 -85°; C4-C5-O7-C8 169°; C5-O7-C8-O9 -53°; O7-C8-C10-S11 -76°	9.5
5	C1-P2-C4-C5 -50°; P2-C4-C5-O6 -84°; C4-C5-O7-C8 166°; C5-O7-C8-O9 139°; O7-C8-C10-S11 -53°	10.6

OB(O)[C@H]1CCO[C@@H]2S[C@@H]21

conformer	shape	ΔE (kJ/mol)
1	H11-O1-B2-O3 -179°; O1-B2-O3-H12 1°; O1-B2-C4-C5 56°	0.0
2	H11-O1-B2-O3 -180°; O1-B2-O3-H12 -180°; O1-B2-C4-C5 -62°; hydrogen bond O1-H···O7 1.94 Å	0.9
3	H11-O1-B2-O3 -1°; O1-B2-O3-H12 1°; O1-B2-C4-C5 48°	4.7
4	H11-O1-B2-O3 1°; O1-B2-O3-H12 -1°; O1-B2-C4-C5 -151°	8.1

19
OB(O)[C@H]1CCO[C@@H]2S[C@@H]21 conformer 1, 0.0 kJ/mol
O -2.09 -1.74 0.57
B -1.59 -0.63 -0.06
O -2.05 -0.37 -1.31
C -0.54 0.34 0.62
C 0.72 -0.42 1.08
C 1.53 -0.79 -0.15
O 2.02 0.34 -0.85
C 1.15 1.40 -1.01
S 1.07 2.70 0.29
C -0.15 1.47 -0.30
H -1.74 -1.88 1.45
H -2.69 -1.02 -1.61
H -1.03 0.77 1.50
H 0.46 -1.33 1.62
H 1.32 0.21 1.73
H 2.42 -1.37 0.12
H 0.92 -1.40 -0.83
H 1.22 1.81 -2.00
H -0.96 1.91 -0.86

19
OB(O)[C@H]1CCO[C@@H]2S[C@@H]21 conformer 2, 0.9 kJ/mol
O -1.37 -1.39 1.11
B -0.01 -1.43 1.07
O 0.57 -2.48 1.72
C 0.85 -0.33 0.28
C 0.53 -0.34 -1.23
C -0.79 0.36 -1.59
O -1.48 0.95 -0.47
C -0.68 1.67 0.40
S 0.81 2.55 -0.18
C 0.57 1.05 0.86
H -1.72 -0.63 0.63
H 1.53 -2.46 1.67
H 1.91 -0.55 0.40
H 1.34 0.17 -1.75
H 0.51 -1.37 -1.59
H -1.51 -0.35 -1.99
H -0.61 1.14 -2.32
H -1.30 2.23 1.09
H 0.86 1.20 1.89

19
OB(O)[C@H]1CCO[C@@H]2S[C@@H]21 conformer 3, 4.7 kJ/mol
O -2.62 0.34 1.06
B -1.85 -0.40 0.20
O -2.21 -1.64 -0.25
C -0.49 0.23 -0.27
C 0.31 0.80 0.92
C 1.71 1.18 0.50
O 2.44 0.02 0.10
C 1.84 -0.74 -0.87
S 1.35 -0.01 -2.49
C 0.38 -0.72 -1.09
H -3.45 -0.05 1.32
H -3.07 -1.96 0.05
H -0.76 1.08 -0.90
H 0.39 0.06 1.72
H -0.21 1.66 1.33
H 1.68 1.89 -0.33
H 2.28 1.60 1.32
H 2.36 -1.68 -0.97
H -0.08 -1.66 -1.35

19
OB(O)[C@H]1CCO[C@@H]2S[C@@H]21 conformer 4, 8.1 kJ/mol
O 1.65 1.54 -1.23
B 0.97 0.36 -1.32
O 1.45 -0.75 -1.96
C -0.49 0.28 -0.69
C -0.86 -1.12 -0.22
C -0.10 -1.43 1.06
O -0.45 -0.57 2.14
C -0.62 0.77 1.83
S -2.28 1.37 1.29
C -0.65 1.27 0.44
H 2.50 1.56 -1.66
H 2.31 -0.65 -2.36
H -1.16 0.58 -1.50
H -0.58 -1.86 -0.98
H -1.93 -1.20 -0.04
H -0.32 -2.43 1.42
H 0.98 -1.36 0.88
H -0.20 1.39 2.60
H -0.21 2.24 0.29